**Calculated reaction thermochemistry (gas phase, 298.15 K, ±2 kJ/mol)**

| reaction | type | ΔH (kJ/mol) |
| --- | --- | --- |
| CC(=O)C1CO1 + NO -> CC(=NO)C1CO1 + O | oxime formation | -44 |
| CC(=O)C1CO1 + ClCl -> O=C(CCl)C1CO1 + Cl | chlorination of a saturated carbon | -98 |
| CC(=O)C1CO1 + C#N -> CC(O)(C#N)C1CO1 | addition of hydrogen cyanide to the carbonyl group | -50 |
| CC(=O)C1CO1 + O -> CC(=O)C(O)CO | opening of the epoxide with water | -108 |
| CC(=O)C1CO1 + C -> CC + O=CC1CO1 | exchange of groups with methane | 43 |
| CC(=O)C1CO1 + C -> CC1CO1 + CC=O | exchange of groups with methane | 31 |
| CC(=O)C1CO1 + ClCl -> CC(=O)C1OC1Cl + Cl | chlorination of a saturated carbon | -122 |
| CC(=O)C1CO1 + CN -> CN=C(C)C1CO1 + O | imine formation with methylamine | -6 |
| CC(C)(C)C1CO1 + C -> CC(C)C + CC1CO1 | exchange of groups with methane | 20 |
| CC(C)(C)C1CO1 + O -> CC(C)(C)C(O)CO | opening of the epoxide with water | -87 |
| CC(C)(C)C1CO1 + ClCl -> CC(C)(CCl)C1CO1 + Cl | chlorination of a saturated carbon | -119 |
| CC(C)(C)C1CO1 + ClCl -> CC(C)(C)C1OC1Cl + Cl | chlorination of a saturated carbon | -131 |
| CC1CO1 + ClCl -> CC1OC1Cl + Cl | chlorination of a saturated carbon | -130 |
| CC1CO1 + O -> CC(O)CO | opening of the epoxide with water | -94 |
| CC1CO1 + ClCl -> CC1(Cl)CO1 + Cl | chlorination of a saturated carbon | -133 |
| CN(C)C1CO1 + ClCl -> CN(CCl)C1CO1 + Cl | chlorination of a saturated carbon | -141 |
| CN(C)C1CO1 + O -> CN(C)C(O)CO | opening of the epoxide with water | -100 |
| CN(C)C1CO1 + ClCl -> CN(C)C1OC1Cl + Cl | chlorination of a saturated carbon | -129 |
| COC1CO1 + O -> COC(O)CO | opening of the epoxide with water | -112 |
| COC1CO1 + ClCl -> COC1(Cl)CO1 + Cl | chlorination of a saturated carbon | -129 |
| COC1CO1 + ClCl -> COC1OC1Cl + Cl | chlorination of a saturated carbon | -127 |
| CP(C)C1CO1 + O -> CP(C)C(O)CO | opening of the epoxide with water | -91 |
| CP(C)C1CO1 + ClCl -> CP(CCl)C1CO1 + Cl | chlorination of a saturated carbon | -105 |
| CP(C)C1CO1 + ClCl -> CP(C)C1OC1Cl + Cl | chlorination of a saturated carbon | -129 |